Distorted molecules: calculated positions (Å), displacements from the relaxed shape (Å), forces (eV/Å, ±0.009) and work on the way back, half of force times distance (eV); atoms in the order of the SMILES, hydrogens last

## CC(=O)O[C@H]1C=C[C@H]([SiH3])C=C1

atom	x (Å)	y (Å)	z (Å)	dx (Å)	dy (Å)	dz (Å)	Fx (eV/Å)	Fy (eV/Å)	Fz (eV/Å)	work (eV)
C1	-2.833	-2.962	0.504	0.034	0.032	0.025	-1.355	-2.905	-1.571	0.089
C2	-2.014	-2.088	-0.350	0.007	-0.019	-0.003	0.395	0.658	-0.672	0.004
O3	-1.823	-2.223	-1.544	-0.022	-0.030	-0.020	-0.020	0.242	1.084	0.014
O4	-1.515	-1.083	0.411	0.007	-0.009	0.002	0.116	-0.062	-0.766	0.000
C5	-0.692	-0.104	-0.312	-0.016	0.012	-0.023	1.191	-0.853	1.337	0.030
C6	-0.740	1.114	0.548	-0.039	-0.014	0.012	4.512	0.423	-0.458	0.094
C7	0.407	1.790	0.920	0.004	0.023	-0.007	-1.510	-1.454	-0.445	0.018
C8	1.787	1.342	0.548	0.008	0.015	-0.005	-0.404	-1.013	-0.459	0.008
Si9	2.514	2.556	-0.671	0.000	0.000	0.012	0.152	-0.197	-0.608	0.004
C10	1.819	-0.054	-0.090	0.021	-0.015	-0.039	-1.085	1.458	0.892	0.040
C11	0.717	-0.700	-0.460	0.018	-0.019	-0.010	-0.905	0.747	-0.109	0.015
H12	-3.383	-3.725	-0.174	-0.033	-0.011	-0.004	1.091	1.193	1.059	0.027
H13	-3.610	-2.454	1.019	-0.005	-0.029	-0.019	-0.357	0.745	0.587	0.015
H14	-2.235	-3.533	1.209	-0.002	-0.023	0.011	0.116	0.171	0.066	0.002
H15	-1.157	0.041	-1.257	-0.020	-0.005	0.009	-0.334	0.136	-0.882	0.001
H16	-1.663	1.463	0.795	0.015	-0.035	-0.024	-2.386	0.938	0.768	0.044
H17	0.356	2.676	1.536	0.043	0.006	0.018	-0.238	0.084	0.002	0.005
H18	2.435	1.338	1.424	-0.001	-0.022	-0.005	0.070	0.061	0.172	0.001
H19	3.885	2.117	-1.030	-0.003	-0.023	0.004	-0.055	0.097	0.063	0.001
H20	2.550	3.902	-0.100	-0.005	-0.002	-0.019	0.014	0.243	0.088	0.001
H21	1.683	2.531	-1.902	0.008	-0.045	-0.007	0.073	0.080	0.171	0.002
H22	2.771	-0.494	-0.180	0.004	0.009	0.017	0.976	-0.530	-0.223	0.002
H23	0.776	-1.670	-0.917	0.011	-0.016	0.000	-0.056	-0.264	-0.099	-0.002

Sum of the work: 0.414 eV. Energy above the relaxed shape: 0.418 eV

## C=CC/C=C\[C@@H](O)CC(C)=O

atom	x (Å)	y (Å)	z (Å)	dx (Å)	dy (Å)	dz (Å)	Fx (eV/Å)	Fy (eV/Å)	Fz (eV/Å)	work (eV)
C1	2.790	-0.611	0.871	-0.016	-0.216	0.136	-13.821	19.401	-3.949	2.253
C2	2.119	0.255	1.824	-0.039	-0.012	0.131	1.080	-2.393	-5.243	0.350
C3	1.147	1.508	1.458	-0.098	0.061	-0.024	5.435	-0.890	3.661	0.337
C4	1.313	1.934	0.099	0.085	-0.037	0.020	-7.178	-0.940	-3.542	0.323
C5	0.134	1.786	-0.808	-0.118	-0.003	0.003	8.393	1.707	1.118	0.496
C6	-1.050	1.007	-0.611	-0.043	-0.001	-0.025	1.631	0.366	3.932	0.084
O7	-1.822	1.502	-1.551	0.141	0.023	-0.030	-8.499	-0.944	-2.112	0.578
C8	-0.772	-0.424	-0.688	-0.010	0.063	0.081	0.651	-5.146	-2.015	0.247
C9	-2.033	-1.398	-0.540	-0.037	-0.073	-0.012	0.913	6.060	1.416	0.247
C10	-1.699	-2.831	-0.428	0.104	-0.015	0.066	-4.947	5.520	-10.521	0.646
O11	-3.154	-0.804	-0.376	-0.063	0.017	-0.008	2.852	-3.113	-0.739	0.113
H12	3.307	-1.259	0.999	-0.137	-0.026	0.023	10.954	-13.949	3.277	0.531
H13	2.677	-0.142	-0.249	-0.040	-0.030	0.056	0.449	-1.672	2.596	-0.089
H14	2.241	-0.167	2.757	-0.038	-0.119	0.033	-0.312	0.083	2.513	-0.042
H15	1.538	2.232	2.292	-0.023	-0.012	0.132	-0.792	-0.611	-1.688	0.099
H16	0.198	1.248	1.758	-0.041	0.081	-0.044	-2.212	-0.567	0.318	-0.015
H17	2.147	2.359	-0.324	0.042	-0.169	-0.093	1.839	0.979	-0.461	0.023
H18	0.371	2.109	-1.871	0.026	-0.098	-0.064	-0.643	-0.414	1.379	0.032
H19	-1.364	1.222	0.405	0.015	0.050	-0.025	-0.773	0.137	0.459	0.008
H20	-2.879	1.095	-1.359	-0.101	0.088	-0.041	4.550	1.564	-0.889	0.143
H21	0.096	-1.006	-0.129	0.060	-0.177	-0.025	-1.569	2.013	-0.559	0.218
H22	-0.450	-0.566	-1.773	-0.034	0.111	0.017	-0.248	-0.141	0.936	-0.004
H23	-2.649	-3.042	-0.412	0.111	0.270	-0.053	-4.789	-3.642	0.599	0.773
H24	-1.201	-3.166	-1.392	0.133	-0.015	0.026	-1.141	0.607	0.345	0.076
H25	-1.082	-3.164	0.107	0.047	-0.085	-0.214	8.178	-4.015	9.171	0.618

Sum of the work: 8.046 eV. Energy above the relaxed shape: 7.679 eV

## CC#CC/C(=N/C)C(C)=O

atom	x (Å)	y (Å)	z (Å)	dx (Å)	dy (Å)	dz (Å)	Fx (eV/Å)	Fy (eV/Å)	Fz (eV/Å)	work (eV)
C1	-3.461	1.055	1.148	0.000	0.000	0.000	-0.043	-0.110	0.008	0.000
C2	-2.490	0.531	0.192	0.000	0.000	0.000	-0.152	0.022	0.103	0.000
C3	-1.698	0.102	-0.611	0.000	0.000	0.000	-0.814	1.401	1.422	0.000
C4	-0.650	-0.207	-1.486	0.058	0.195	0.078	-1.596	-6.920	-2.595	0.822
C5	0.663	-0.538	-0.945	0.000	0.000	0.000	1.558	1.222	1.052	0.000
N6	1.280	-1.644	-1.023	0.000	0.000	0.000	-0.557	0.002	-0.267	0.000
C7	2.627	-1.753	-0.486	0.000	0.000	0.000	-0.027	0.046	-0.019	0.000
C8	1.211	0.731	-0.311	0.000	0.000	0.000	0.686	-0.154	0.330	0.000
C9	1.219	0.801	1.188	0.000	0.000	0.000	-0.053	0.093	0.004	0.000
O10	1.578	1.638	-1.024	0.000	0.000	0.000	-0.022	0.096	-0.035	0.000
H11	-4.221	1.643	0.639	0.000	0.000	0.000	0.006	-0.005	-0.006	0.000
H12	-2.973	1.696	1.881	0.000	0.000	0.000	0.006	-0.018	-0.029	0.000
H13	-3.956	0.245	1.680	0.000	0.000	0.000	-0.019	0.014	0.013	0.000
H14	-0.631	0.295	-2.402	0.000	0.000	0.000	0.270	1.474	-1.065	0.000
H15	-0.995	-1.377	-1.951	0.000	0.000	0.000	0.822	2.843	1.038	0.000
H16	2.606	-2.424	0.371	0.000	0.000	0.000	-0.009	-0.005	0.004	0.000
H17	3.086	-0.805	-0.194	0.000	0.000	0.000	-0.015	0.003	0.003	0.000
H18	3.254	-2.215	-1.245	0.000	0.000	0.000	-0.028	0.006	0.004	0.000
H19	0.185	0.766	1.535	0.000	0.000	0.000	-0.005	0.006	0.024	0.000
H20	1.730	-0.063	1.609	0.000	0.000	0.000	0.006	-0.025	-0.004	0.000
H21	1.693	1.723	1.514	0.000	0.000	0.000	-0.011	0.008	0.014	0.000

Sum of the work: 0.822 eV. Energy above the relaxed shape: 0.972 eV

## C=CC/N=C/C=C/C(C)C

atom	x (Å)	y (Å)	z (Å)	dx (Å)	dy (Å)	dz (Å)	Fx (eV/Å)	Fy (eV/Å)	Fz (eV/Å)	work (eV)
C1	-1.607	1.615	3.531	-0.082	-0.079	-0.002	2.714	7.446	0.671	0.406
C2	-0.807	2.866	3.228	0.047	0.097	0.102	-1.664	-6.480	-1.990	0.455
C3	0.230	2.703	2.031	0.013	-0.067	-0.044	0.940	4.362	6.122	0.275
N4	0.458	1.494	1.516	-0.074	0.057	-0.091	3.497	-0.657	19.522	1.036
C5	0.330	1.365	0.439	0.007	0.166	0.066	2.010	-13.562	-14.099	1.584
C6	0.586	-0.111	-0.151	-0.011	-0.005	0.059	-0.311	1.372	-1.787	0.054
C7	0.351	-0.297	-1.503	-0.025	0.062	0.003	-0.304	0.696	2.445	-0.029
C8	0.451	-1.560	-2.171	-0.143	0.104	0.041	5.902	-4.028	-0.939	0.651
C9	1.079	-2.665	-1.268	-0.071	0.092	0.045	3.377	-1.214	-5.022	0.289
C10	-0.673	-2.208	-2.890	0.040	-0.095	-0.020	-1.025	1.960	-0.854	0.105
H11	-2.276	1.802	4.368	0.012	0.028	0.075	-0.201	-0.822	-0.345	0.026
H12	-1.248	0.701	3.175	0.069	-0.017	0.056	0.169	-1.180	-0.448	-0.003
H13	-1.019	3.888	3.488	0.054	0.150	-0.073	-0.253	-0.077	0.495	0.031
H14	1.245	3.109	2.551	0.118	-0.086	0.044	-2.021	-0.623	-1.555	0.127
H15	-0.101	3.323	1.262	-0.014	-0.110	0.010	-0.381	2.046	-1.186	0.116
H16	-0.092	1.989	-0.076	-0.019	0.021	0.227	-4.134	6.785	-6.842	0.666
H17	0.987	-0.975	0.496	0.002	-0.117	0.032	-0.878	1.851	-0.843	0.123
H18	0.056	0.491	-2.169	0.074	0.045	-0.047	-0.267	0.824	0.214	-0.004
H19	1.422	-1.541	-2.959	0.107	-0.066	0.055	-2.501	0.710	1.412	0.118
H20	2.052	-2.432	-0.829	-0.047	0.034	0.035	0.023	0.385	-0.305	-0.001
H21	1.341	-3.605	-2.073	0.029	0.064	-0.186	-0.758	2.320	2.382	0.158
H22	0.557	-3.053	-0.514	0.106	-0.065	-0.005	-2.789	-1.450	2.812	0.108
H23	-1.457	-2.307	-2.164	0.007	0.018	-0.055	-0.554	-0.955	0.292	0.019
H24	-0.434	-3.111	-3.503	0.122	-0.094	-0.046	-0.227	0.959	0.753	0.076
H25	-1.044	-1.352	-3.468	0.065	-0.009	0.063	-0.364	-0.667	-0.906	0.037

Sum of the work: 6.422 eV. Energy above the relaxed shape: 6.228 eV

## O=P(O)(O)O/C=C\c1ccccc1

atom	x (Å)	y (Å)	z (Å)	dx (Å)	dy (Å)	dz (Å)	Fx (eV/Å)	Fy (eV/Å)	Fz (eV/Å)	work (eV)
O1	2.697	-2.229	-2.563	0.014	-0.023	0.052	0.035	0.573	-0.101	0.009
P2	2.267	-0.848	-2.339	0.036	0.003	0.008	-1.823	-1.288	-1.003	0.039
O3	1.708	-0.045	-3.610	-0.023	-0.026	-0.024	1.433	0.744	1.857	0.048
O4	3.306	0.091	-1.707	0.017	-0.024	-0.011	-2.201	1.786	0.856	0.045
O5	1.024	-0.700	-1.369	0.022	0.014	-0.010	-0.070	-0.597	0.891	0.009
C6	0.912	-1.583	-0.242	-0.001	-0.019	0.026	0.533	1.774	-2.464	0.049
C7	0.156	-1.272	0.770	0.025	0.031	-0.010	-1.010	-1.482	2.607	0.049
C8	-0.717	-0.164	1.059	0.021	-0.005	0.000	-0.566	2.100	-0.446	0.011
C9	-0.839	0.983	0.176	0.034	0.029	-0.040	-1.771	-0.901	3.463	0.112
C10	-1.730	2.020	0.592	-0.007	0.024	0.030	1.521	-0.509	-2.246	0.045
C11	-2.443	1.967	1.752	0.010	0.012	0.006	-0.438	-0.490	0.956	0.002
C12	-2.329	0.855	2.588	-0.003	-0.003	-0.002	0.361	-0.199	0.216	0.000
C13	-1.465	-0.187	2.277	0.011	-0.002	0.030	0.244	0.840	-1.731	0.025
H14	1.292	-0.588	-4.242	-0.002	-0.013	-0.006	-0.692	-1.078	-1.005	-0.011
H15	4.166	-0.154	-1.864	-0.021	0.001	0.039	3.134	-0.848	-0.565	0.044
H16	1.457	-2.463	-0.375	-0.040	0.005	-0.021	0.703	-1.201	0.018	0.017
H17	0.123	-2.070	1.565	-0.020	0.007	0.028	0.168	0.805	-0.952	0.012
H18	-0.305	0.990	-0.722	0.010	-0.015	-0.019	0.552	0.262	-1.079	-0.011
H19	-1.840	2.846	-0.111	-0.025	0.000	-0.013	-0.061	-0.002	0.365	0.002
H20	-3.117	2.753	2.044	-0.004	-0.017	0.036	-0.051	0.211	-0.118	0.004
H21	-2.883	0.809	3.515	0.003	-0.005	0.001	-0.079	0.045	-0.037	0.000
H22	-1.384	-1.040	2.903	-0.003	-0.003	-0.004	0.076	-0.546	0.518	0.000

Sum of the work: 0.503 eV. Energy above the relaxed shape: 0.507 eV